## Tautomers (calculated, gas phase, 298.15 K, from a machine-learned potential, ±0.02 eV)

tautomer A,tautomer B,ΔH (A to B) (eV),ΔG (A to B) (eV)
C=CC(=CO)c1ccc(N)cc1,C=CC(C=O)c1ccc(N)cc1,0.007,-0.018
C=CC(=CO)c1ccccc1,C=CC(C=O)c1ccccc1,-0.098,-0.129